# Bond strengths, computed (gas phase, 298.15 K, machine-learned potential, ±0.02 eV)

## C#Cc1nccc(CO)n1

bond	radicals formed	bond dissociation enthalpy (eV)
C-C	[C]#C + OCc1ccn[c]n1	5.782
C-C	C#Cc1n[c]ccn1 + [CH2]O	4.230
C-O	C#Cc1nccc([CH2])n1 + hydroxyl radical, [OH]	3.695
C-H	[C]#Cc1nccc(CO)n1 + hydrogen atom, [H]	5.813
C-H	C#Cc1n[c]cc(CO)n1 + hydrogen atom, [H]	4.667
C-H	C#Cc1nc[c]c(CO)n1 + hydrogen atom, [H]	4.981
C-H	C#Cc1nccc([CH]O)n1 + hydrogen atom, [H]	3.424
O-H	C#Cc1nccc(C[O])n1 + hydrogen atom, [H]	4.617

## C#Cc1nccc(S)n1

bond	radicals formed	bond dissociation enthalpy (eV)
C-C	[C]#C + Sc1ccn[c]n1	5.764
C-S	C#Cc1n[c]ccn1 + sulfanyl radical, [SH]	3.699
C-H	[C]#Cc1nccc(S)n1 + hydrogen atom, [H]	5.809
C-H	C#Cc1n[c]cc(S)n1 + hydrogen atom, [H]	4.657
C-H	C#Cc1nc[c]c(S)n1 + hydrogen atom, [H]	4.992
S-H	C#Cc1nccc([S])n1 + hydrogen atom, [H]	3.887

## C#Cc1nccc(SC)n1

bond	radicals formed	bond dissociation enthalpy (eV)
C-C	[C]#C + CSc1ccn[c]n1	5.759
C-S	C#Cc1n[c]ccn1 + C[S]	3.706
C-S	C#Cc1nccc([S])n1 + methyl radical, [CH3]	3.385
C-H	[C]#Cc1nccc(SC)n1 + hydrogen atom, [H]	5.804
C-H	C#Cc1n[c]cc(SC)n1 + hydrogen atom, [H]	4.660
C-H	C#Cc1nc[c]c(SC)n1 + hydrogen atom, [H]	4.988
C-H	C#Cc1nccc(S[CH2])n1 + hydrogen atom, [H]	4.135

## C=C(C)c1ccnc(C(C)(C)C)n1

bond	radicals formed	bond dissociation enthalpy (eV)
C-C	C=[C]c1ccnc(C(C)(C)C)n1 + methyl radical, [CH3]	4.248
C-C	C=[C]C + CC(C)(C)c1n[c]ccn1	4.733
C-C	C=C(C)c1ccn[c]n1 + tert-butyl radical, C[C](C)C	4.272
C-C	C=C(C)c1ccnc([C](C)C)n1 + methyl radical, [CH3]	3.294
C-H	[CH]=C(C)c1ccnc(C(C)(C)C)n1 + hydrogen atom, [H]	4.846
C-H	[CH2]C(=C)c1ccnc(C(C)(C)C)n1 + hydrogen atom, [H]	3.884
C-H	C=C(C)c1[c]cnc(C(C)(C)C)n1 + hydrogen atom, [H]	4.920
C-H	C=C(C)c1c[c]nc(C(C)(C)C)n1 + hydrogen atom, [H]	4.587
C-H	[CH2]C(C)(C)c1nccc(C(=C)C)n1 + hydrogen atom, [H]	4.453

## C=C(C)c1ccnc(CC)n1

bond	radicals formed	bond dissociation enthalpy (eV)
C-C	C=[C]c1ccnc(CC)n1 + methyl radical, [CH3]	4.227
C-C	C=[C]C + CCc1n[c]ccn1	4.730
C-C	C=C(C)c1ccn[c]n1 + ethyl radical, [CH2]C	4.383
C-C	[CH2]c1nccc(C(=C)C)n1 + methyl radical, [CH3]	3.491
C-H	[CH]=C(C)c1ccnc(CC)n1 + hydrogen atom, [H]	4.834
C-H	[CH2]C(=C)c1ccnc(CC)n1 + hydrogen atom, [H]	3.870
C-H	C=C(C)c1[c]cnc(CC)n1 + hydrogen atom, [H]	4.911
C-H	C=C(C)c1c[c]nc(CC)n1 + hydrogen atom, [H]	4.607
C-H	C=C(C)c1ccnc([CH]C)n1 + hydrogen atom, [H]	3.842
C-H	[CH2]Cc1nccc(C(=C)C)n1 + hydrogen atom, [H]	4.429

## C=C(C)c1ccnc(CF)n1

bond	radicals formed	bond dissociation enthalpy (eV)
C-C	C=[C]c1ccnc(CF)n1 + methyl radical, [CH3]	4.229
C-C	C=[C]C + FCc1n[c]ccn1	4.767
C-C	C=C(C)c1ccn[c]n1 + [CH2]F	4.322
C-F	[CH2]c1nccc(C(=C)C)n1 + fluorine atom, [F]	4.311
C-H	[CH]=C(C)c1ccnc(CF)n1 + hydrogen atom, [H]	4.830
C-H	[CH2]C(=C)c1ccnc(CF)n1 + hydrogen atom, [H]	3.871
C-H	C=C(C)c1[c]cnc(CF)n1 + hydrogen atom, [H]	4.910
C-H	C=C(C)c1c[c]nc(CF)n1 + hydrogen atom, [H]	4.638
C-H	C=C(C)c1ccnc([CH]F)n1 + hydrogen atom, [H]	3.838

## C=C(C)c1nccc(-c2ccncc2)n1

bond	radicals formed	bond dissociation enthalpy (eV)
C-C	C=[C]c1nccc(-c2ccncc2)n1 + methyl radical, [CH3]	4.326
C-C	C=[C]C + [c]1nccc(-c2ccncc2)n1	4.884
C-C	C=C(C)c1n[c]ccn1 + [c]1ccncc1	4.870
C-H	[CH]=C(C)c1nccc(-c2ccncc2)n1 + hydrogen atom, [H]	4.889
C-H	[CH2]C(=C)c1nccc(-c2ccncc2)n1 + hydrogen atom, [H]	3.866
C-H	C=C(C)c1n[c]cc(-c2ccncc2)n1 + hydrogen atom, [H]	4.606
C-H	C=C(C)c1nc[c]c(-c2ccncc2)n1 + hydrogen atom, [H]	4.924
C-H	C=C(C)c1nccc(-c2[c]cncc2)n1 + hydrogen atom, [H]	4.865
C-H	C=C(C)c1nccc(-c2c[c]ncc2)n1 + hydrogen atom, [H]	4.662

## C=C(C)c1nccc(CC)n1

bond	radicals formed	bond dissociation enthalpy (eV)
C-C	C=[C]c1nccc(CC)n1 + methyl radical, [CH3]	4.478
C-C	C=[C]C + CCc1ccn[c]n1	4.855
C-C	C=C(C)c1n[c]ccn1 + ethyl radical, [CH2]C	4.263
C-C	[CH2]c1ccnc(C(=C)C)n1 + methyl radical, [CH3]	3.468
C-H	[CH]=C(C)c1nccc(CC)n1 + hydrogen atom, [H]	4.882
C-H	[CH2]C(=C)c1nccc(CC)n1 + hydrogen atom, [H]	3.857
C-H	C=C(C)c1n[c]cc(CC)n1 + hydrogen atom, [H]	4.583
C-H	C=C(C)c1nc[c]c(CC)n1 + hydrogen atom, [H]	4.957
C-H	C=C(C)c1nccc([CH]C)n1 + hydrogen atom, [H]	3.812
C-H	[CH2]Cc1ccnc(C(=C)C)n1 + hydrogen atom, [H]	4.419